Bond lengths and angles (calculated, isolated molecules, atoms numbered as in the SMILES, hydrogens last)

C1CCN[C@H]2CCOC[C@@H]2CC1

| bond | length (Å) |
| --- | --- |
| C1-C2 | 1.525 |
| C2-C3 | 1.520 |
| C3-N4 | 1.460 |
| N4-C5 | 1.464 |
| C5-C6 | 1.524 |
| C6-C7 | 1.518 |
| C7-O8 | 1.413 |
| O8-C9 | 1.415 |
| C9-C10 | 1.524 |
| C10-C11 | 1.530 |
| C11-C12 | 1.537 |
| C12-C1 | 1.533 |
| C10-C5 | 1.533 |
| C1-H13 | 1.093 |
| C1-H14 | 1.093 |
| C2-H15 | 1.093 |
| C2-H16 | 1.092 |
| C3-H17 | 1.092 |
| C3-H18 | 1.101 |
| N4-H19 | 1.011 |
| C5-H20 | 1.100 |
| C6-H21 | 1.093 |
| C6-H22 | 1.094 |
| C7-H23 | 1.099 |
| C7-H24 | 1.088 |
| C9-H25 | 1.089 |
| C9-H26 | 1.100 |
| C10-H27 | 1.095 |
| C11-H28 | 1.095 |
| C11-H29 | 1.093 |
| C12-H30 | 1.092 |
| C12-H31 | 1.088 |

| angle | value (degrees) |
| --- | --- |
| C2-C1-C12 | 116.7 |
| C1-C2-C3 | 116.1 |
| C2-C3-N4 | 113.2 |
| C3-N4-C5 | 115.3 |
| N4-C5-C6 | 110.6 |
| N4-C5-C10 | 111.9 |
| C6-C5-C10 | 108.8 |
| C5-C6-C7 | 111.0 |
| C6-C7-O8 | 111.4 |
| C7-O8-C9 | 110.9 |
| O8-C9-C10 | 113.0 |
| C9-C10-C11 | 109.2 |
| C9-C10-C5 | 109.1 |
| C11-C10-C5 | 116.0 |

C1CCN[C@H]2CNC[C@H]2CC1

| bond | length (Å) |
| --- | --- |
| C1-C2 | 1.532 |
| C2-C3 | 1.520 |
| C3-N4 | 1.456 |
| N4-C5 | 1.454 |
| C5-C6 | 1.535 |
| C6-N7 | 1.457 |
| N7-C8 | 1.463 |
| C8-C9 | 1.548 |
| C9-C10 | 1.528 |
| C10-C11 | 1.528 |
| C11-C1 | 1.527 |
| C9-C5 | 1.561 |
| C1-H12 | 1.092 |
| C1-H13 | 1.093 |
| C2-H14 | 1.091 |
| C2-H15 | 1.093 |
| C3-H16 | 1.100 |
| C3-H17 | 1.092 |
| N4-H18 | 1.011 |
| C5-H19 | 1.099 |
| C6-H20 | 1.089 |
| C6-H21 | 1.095 |
| N7-H22 | 1.013 |
| C8-H23 | 1.088 |
| C8-H24 | 1.093 |
| C9-H25 | 1.093 |
| C10-H26 | 1.092 |
| C10-H27 | 1.095 |
| C11-H28 | 1.093 |
| C11-H29 | 1.095 |

| angle | value (degrees) |
| --- | --- |
| C2-C1-C11 | 115.0 |
| C1-C2-C3 | 113.5 |
| C2-C3-N4 | 111.9 |
| C3-N4-C5 | 113.7 |
| N4-C5-C6 | 111.3 |
| N4-C5-C9 | 115.2 |
| C6-C5-C9 | 103.7 |
| C5-C6-N7 | 107.1 |
| C6-N7-C8 | 102.7 |
| N7-C8-C9 | 108.3 |
| C8-C9-C10 | 110.4 |
| C8-C9-C5 | 103.1 |
| C10-C9-C5 | 116.7 |
| C9-C10-C11 | 117.2 |

C1CCN[C@H]2CNCC[C@H]2CC1

| bond | length (Å) |
| --- | --- |
| C1-C2 | 1.532 |
| C2-C3 | 1.528 |
| C3-N4 | 1.452 |
| N4-C5 | 1.458 |
| C5-C6 | 1.525 |
| C6-N7 | 1.457 |
| N7-C8 | 1.460 |
| C8-C9 | 1.520 |
| C9-C10 | 1.529 |
| C10-C11 | 1.529 |
| C11-C12 | 1.535 |
| C12-C1 | 1.540 |
| C10-C5 | 1.531 |
| C1-H13 | 1.093 |
| C1-H14 | 1.092 |
| C2-H15 | 1.092 |
| C2-H16 | 1.093 |
| C3-H17 | 1.101 |
| C3-H18 | 1.092 |
| N4-H19 | 1.012 |
| C5-H20 | 1.090 |
| C6-H21 | 1.102 |
| C6-H22 | 1.091 |
| N7-H23 | 1.010 |
| C8-H24 | 1.102 |
| C8-H25 | 1.090 |
| C9-H26 | 1.092 |
| C9-H27 | 1.093 |
| C10-H28 | 1.098 |
| C11-H29 | 1.093 |
| C11-H30 | 1.091 |
| C12-H31 | 1.095 |
| C12-H32 | 1.092 |

| angle | value (degrees) |
| --- | --- |
| C2-C1-C12 | 117.6 |
| C1-C2-C3 | 115.8 |
| C2-C3-N4 | 112.3 |
| C3-N4-C5 | 114.8 |
| N4-C5-C6 | 112.8 |
| N4-C5-C10 | 109.5 |
| C6-C5-C10 | 110.6 |
| C5-C6-N7 | 109.1 |
| C6-N7-C8 | 110.4 |
| N7-C8-C9 | 108.9 |
| C8-C9-C10 | 111.9 |
| C9-C10-C11 | 110.0 |
| C9-C10-C5 | 110.0 |
| C11-C10-C5 | 112.0 |

C1CCN[C@H]2CNCC[C@@H]2CC1

| bond | length (Å) |
| --- | --- |
| C1-C2 | 1.523 |
| C2-C3 | 1.523 |
| C3-N4 | 1.466 |
| N4-C5 | 1.457 |
| C5-C6 | 1.530 |
| C6-N7 | 1.454 |
| N7-C8 | 1.459 |
| C8-C9 | 1.524 |
| C9-C10 | 1.530 |
| C10-C11 | 1.529 |
| C11-C12 | 1.541 |
| C12-C1 | 1.530 |
| C10-C5 | 1.529 |
| C1-H13 | 1.095 |
| C1-H14 | 1.092 |
| C2-H15 | 1.092 |
| C2-H16 | 1.094 |
| C3-H17 | 1.092 |
| C3-H18 | 1.096 |
| N4-H19 | 1.009 |
| C5-H20 | 1.104 |
| C6-H21 | 1.092 |
| C6-H22 | 1.095 |
| N7-H23 | 1.013 |
| C8-H24 | 1.094 |
| C8-H25 | 1.090 |
| C9-H26 | 1.093 |
| C9-H27 | 1.096 |
| C10-H28 | 1.097 |
| C11-H29 | 1.093 |
| C11-H30 | 1.095 |
| C12-H31 | 1.091 |
| C12-H32 | 1.092 |

| angle | value (degrees) |
| --- | --- |
| C2-C1-C12 | 116.5 |
| C1-C2-C3 | 115.8 |
| C2-C3-N4 | 113.5 |
| C3-N4-C5 | 117.1 |
| N4-C5-C6 | 108.8 |
| N4-C5-C10 | 112.8 |
| C6-C5-C10 | 109.6 |
| C5-C6-N7 | 114.8 |
| C6-N7-C8 | 111.3 |
| N7-C8-C9 | 113.5 |
| C8-C9-C10 | 111.7 |
| C9-C10-C11 | 110.4 |
| C9-C10-C5 | 108.9 |
| C11-C10-C5 | 114.1 |